Computed enthalpies of homolysis (gas phase, 298.15 K, some bonds left out, machine-learned potential, ±0.02 eV)

**C=CC1CCN(C(C)=O)CC1**

bond: radicals formed, enthalpy of homolysis (eV)
C-H: [CH]=CC1CCN(C(C)=O)CC1 + [H], 4.836
C-H: C=[C]C1CCN(C(C)=O)CC1 + [H], 4.685
C-H: C=CC1[CH]CN(C(C)=O)CC1 + [H], 4.375
C-C: [CH]=C + CC(=O)N1CC[CH]CC1, 4.330
C-H: [CH2]C(=O)N1CCC(C=C)CC1 + [H], 4.296
C-H: C=CC1C[CH]N(C(C)=O)CC1 + [H], 4.020
C-N: C=CC1CC[N]CC1 + C[C]=O, 3.963
C-C: C=CC1CCN([C]=O)CC1 + [CH3], 3.721
C-H: C=C[C]1CCN(C(C)=O)CC1 + [H], 3.636

**C=CC1CCN(C(F)(F)F)CC1**

C-F: C=CC1CCN([C](F)F)CC1 + [F], 5.426
C-H: [CH]=CC1CCN(C(F)(F)F)CC1 + [H], 4.820
C-H: C=[C]C1CCN(C(F)(F)F)CC1 + [H], 4.693
C-H: C=CC1[CH]CN(C(F)(F)F)CC1 + [H], 4.383
C-C: [CH]=C + FC(F)(F)N1CC[CH]CC1, 4.346
C-N: C=CC1CC[N]CC1 + F[C](F)F, 4.232
C-H: C=CC1C[CH]N(C(F)(F)F)CC1 + [H], 4.130
C-H: C=C[C]1CCN(C(F)(F)F)CC1 + [H], 3.655

**C=CC1CCN(C)CC1**

C-H: [CH]=CC1CCN(C)CC1 + [H], 4.815
C-H: C=[C]C1CCN(C)CC1 + [H], 4.681
C-H: C=CC1[CH]CN(C)CC1 + [H], 4.368
C-C: [CH]=C + CN1CC[CH]CC1, 4.344
C-H: [CH2]N1CCC(C=C)CC1 + [H], 4.020
C-H: C=CC1C[CH]N(C)CC1 + [H], 3.993
C-H: C=C[C]1CCN(C)CC1 + [H], 3.641
C-N: C=CC1CC[N]CC1 + [CH3], 3.503

**C=CC1CCN(CO)CC1**

C-H: [CH]=CC1CCN(CO)CC1 + [H], 4.815
C-H: C=[C]C1CCN(CO)CC1 + [H], 4.680
O-H: C=CC1CCN(C[O])CC1 + [H], 4.542
C-H: C=CC1[CH]CN(CO)CC1 + [H], 4.375
C-C: [CH]=C + OCN1CC[CH]CC1, 4.341
C-H: C=CC1CCN([CH]O)CC1 + [H], 4.071
C-H: C=CC1C[CH]N(CO)CC1 + [H], 3.967
C-O: [CH2]N1CCC(C=C)CC1 + [OH], 3.915
C-H: C=C[C]1CCN(CO)CC1 + [H], 3.641
C-N: C=CC1CC[N]CC1 + [CH2]O, 3.579

**C=CC1CCN(F)CC1**

C-H: [CH]=CC1CCN(F)CC1 + [H], 4.824
C-H: C=[C]C1CCN(F)CC1 + [H], 4.694
C-H: C=CC1[CH]CN(F)CC1 + [H], 4.367
C-C: [CH]=C + FN1CC[CH]CC1, 4.340
C-H: C=C[C]1CCN(F)CC1 + [H], 3.655
F-N: C=CC1CC[N]CC1 + [F], 3.140

**C=CC1CCN(N)CC1**

C-H: [CH]=CC1CCN(N)CC1 + [H], 4.815
C-H: C=[C]C1CCN(N)CC1 + [H], 4.685
C-H: C=CC1[CH]CN(N)CC1 + [H], 4.361
C-C: [CH]=C + NN1CC[CH]CC1, 4.344
C-H: C=CC1C[CH]N(N)CC1 + [H], 4.023
C-H: C=C[C]1CCN(N)CC1 + [H], 3.644
N-H: C=CC1CCN([NH])CC1 + [H], 3.530
N-N: C=CC1CC[N]CC1 + [NH2], 2.790

**C=CC1CCN(NC(C)=O)CC1**

C-H: [CH]=CC1CCN(NC(C)=O)CC1 + [H], 4.820
C-H: C=[C]C1CCN(NC(C)=O)CC1 + [H], 4.693
C-H: C=CC1[CH]CN(NC(C)=O)CC1 + [H], 4.367
C-C: [CH]=C + CC(=O)NN1CC[CH]CC1, 4.347
C-H: [CH2]C(=O)NN1CCC(C=C)CC1 + [H], 4.261
C-H: C=CC1C[CH]N(NC(C)=O)CC1 + [H], 4.090
C-C: C=CC1CCN(N[C]=O)CC1 + [CH3], 3.868
N-H: C=CC1CCN([N]C(C)=O)CC1 + [H], 3.669
C-H: C=C[C]1CCN(NC(C)=O)CC1 + [H], 3.654
C-N: C=CC1CCN([NH])CC1 + C[C]=O, 3.303
N-N: C=CC1CC[N]CC1 + CC([NH])=O, 3.151

**C=CC1CCN(OC(C)=O)CC1**

C-H: [CH]=CC1CCN(OC(C)=O)CC1 + [H], 4.804
C-H: C=[C]C1CCN(OC(C)=O)CC1 + [H], 4.672
C-H: C=CC1[CH]CN(OC(C)=O)CC1 + [H], 4.352
C-C: [CH]=C + CC(=O)ON1CC[CH]CC1, 4.323
C-H: [CH2]C(=O)ON1CCC(C=C)CC1 + [H], 4.266
C-H: C=CC1C[CH]N(OC(C)=O)CC1 + [H], 4.109
C-C: C=CC1CCN(O[C]=O)CC1 + [CH3], 3.966
C-H: C=C[C]1CCN(OC(C)=O)CC1 + [H], 3.631
C-O: C=CC1CCN([O])CC1 + C[C]=O, 2.865
N-O: C=CC1CC[N]CC1 + CC([O])=O, 2.372